Vibrations (computed, gas phase, harmonic):

CN[C@@H]1C[C@H]2CC[C@@H]2[C@H]1C(=O)O[C@@H]1CCCCCN1, C15H26N2O2

Frequencies (harmonic, cm-1): 14, 31, 50, 62, 83, 110, 134, 149, 180, 195, 209, 232, 256, 266, 279, 302, 309, 329, 388, 393, 407, 423, 475, 499, 515, 551, 603, 623, 653, 695, 733, 762, 778, 795, 816, 833, 843, 859, 874, 882, 900, 914, 916, 932, 963, 986, 993, 1006, 1006, 1023, 1055, 1056, 1068, 1079, 1092, 1124, 1135, 1141, 1145, 1150, 1164, 1190, 1201, 1202, 1209, 1224, 1230, 1244, 1250, 1252, 1254, 1262, 1269, 1279, 1298, 1322, 1325, 1338, 1354, 1367, 1372, 1380, 1388, 1398, 1403, 1406, 1410, 1432, 1437, 1461, 1474, 1479, 1487, 1488, 1491, 1495, 1497, 1504, 1505, 1511, 1521, 1526, 1758, 2962, 2974, 2993, 3012, 3014, 3028, 3029, 3038, 3046, 3053, 3066, 3067, 3070, 3078, 3079, 3083, 3085, 3089, 3096, 3106, 3109, 3126, 3130, 3140, 3524, 3598
Zero-point energy: 1064.2 kJ/mol
Entropy at 298.15 K (vibrations below 60 cm^-1 counted as 60): 572.4 J/(mol K)
Rotational constants (GHz): 0.782, 0.191, 0.169

CN[C@@H]1C[C@@H]2CCC[C@]2(C#CO[C@@H](CO)Cc2nnon2)[C@H]1C, C16H24N4O3

Frequencies (harmonic, cm-1): 3, 21, 25, 39, 47, 52, 72, 86, 94, 108, 121, 140, 183, 208, 214, 222, 232, 247, 278, 293, 316, 323, 351, 370, 378, 398, 429, 449, 471, 488, 503, 515, 543, 554, 594, 644, 660, 661, 686, 703, 719, 781, 791, 820, 840, 870, 871, 896, 915, 920, 935, 944, 955, 966, 1003, 1008, 1021, 1034, 1045, 1051, 1072, 1075, 1084, 1100, 1113, 1116, 1128, 1132, 1148, 1165, 1172, 1184, 1202, 1219, 1223, 1232, 1252, 1259, 1286, 1287, 1293, 1307, 1320, 1330, 1333, 1338, 1343, 1364, 1366, 1373, 1380, 1402, 1404, 1413, 1414, 1443, 1459, 1463, 1472, 1491, 1494, 1495, 1496, 1498, 1500, 1503, 1508, 1511, 1528, 1604, 2329, 2981, 2982, 3012, 3025, 3032, 3034, 3035, 3036, 3043, 3049, 3071, 3076, 3096, 3097, 3099, 3102, 3104, 3108, 3112, 3121, 3128, 3141, 3496, 3766
Zero-point energy: 1043.6 kJ/mol
Entropy at 298.15 K (vibrations below 60 cm^-1 counted as 60): 664.9 J/(mol K)
Rotational constants (GHz): 0.312, 0.221, 0.154

CNC1C[C@@H]2CCC[C@H]2C1, C9H17N

Frequencies (harmonic, cm-1): 45, 100, 126, 169, 237, 260, 291, 347, 399, 484, 505, 586, 609, 665, 765, 798, 827, 837, 880, 903, 956, 966, 974, 996, 1010, 1028, 1068, 1099, 1122, 1135, 1144, 1150, 1159, 1196, 1211, 1235, 1251, 1257, 1281, 1284, 1300, 1318, 1324, 1326, 1343, 1369, 1383, 1396, 1409, 1458, 1477, 1491, 1491, 1497, 1502, 1504, 1519, 1526, 2938, 2964, 2977, 3002, 3038, 3039, 3041, 3043, 3063, 3081, 3089, 3094, 3099, 3100, 3115, 3126, 3517
Zero-point energy: 659.8 kJ/mol
Entropy at 298.15 K (vibrations below 60 cm^-1 counted as 60): 401.9 J/(mol K)
Rotational constants (GHz): 3.208, 0.782, 0.682